Electron affinities of radicals, computed (isolated molecules, 298.15 K, from a machine-learned potential, ±0.019 eV)

radical,anion,electron affinity (eV)
[CH2]C(=O)CC=CF,[CH2-]C(=O)CC=CF,2.045
CC(=O)[CH]C=CF,CC(=O)[CH-]C=CF,1.888
[CH2]C(=O)CC=CO,[CH2-]C(=O)CC=CO,2.555
CC(=O)[CH]C=CO,CC(=O)[CH-]C=CO,1.813
CC(=O)CC=C[O],CC(=O)CC=C[O-],2.247